Computed geometry and vibrations (isolated molecules, Å, at the energy minimum)

COc1cc(C(=O)N[C@H]2CN[C@@H]3COCC[C@@H]3C2)ccn1, C15H21N3O3

Vibrational wavenumbers, cm⁻¹: 18, 26, 38, 63, 84, 93, 113, 151, 170, 184, 187, 214, 244, 272, 283, 302, 321, 329, 363, 376, 400, 424, 449, 463, 493, 503, 554, 564, 602, 629, 661, 704, 725, 754, 770, 779, 804, 829, 837, 841, 886, 920, 922, 926, 963, 966, 980, 986, 1004, 1032, 1050, 1064, 1074, 1086, 1111, 1118, 1135, 1152, 1157, 1169, 1172, 1184, 1185, 1212, 1235, 1257, 1262, 1271, 1279, 1290, 1294, 1310, 1322, 1333, 1339, 1357, 1361, 1369, 1383, 1392, 1402, 1404, 1415, 1429, 1431, 1482, 1488, 1491, 1493, 1495, 1503, 1508, 1509, 1515, 1518, 1548, 1605, 1661, 1734, 2919, 2930, 2976, 3002, 3023, 3049, 3056, 3056, 3059, 3079, 3098, 3105, 3111, 3117, 3135, 3170, 3178, 3202, 3226, 3530, 3651
Zero-point energy: 942 kJ/mol
Entropy at 298.15 K (vibrations below 60 cm^-1 counted as 60): 585.9 J/(mol K)
Rotational constants (GHz): 1.202, 0.100, 0.099

42
COc1cc(C(=O)N[C@H]2CN[C@@H]3COCC[C@@H]3C2)ccn1 C15H21N3O3
H 1.6115 2.1164 -2.2448
C 0.7640 -3.6036 1.5798
H 1.6795 4.1969 -3.9695
H 1.1472 2.1970 0.4415
C 0.1464 -2.3731 1.6340
C -1.2685 2.9705 -1.9037
H -2.0957 3.1162 -1.1894
H -0.9947 -1.0411 2.9291
C -1.4059 4.0118 -3.0238
H -0.5912 2.3294 0.7184
C -0.4550 -1.9723 2.8363
H -2.0813 4.8086 -2.7191
C -0.3880 -2.8288 3.9157
H -0.1054 0.1560 1.4861
H -2.1831 0.8137 -0.6706
H -1.8229 3.5246 -3.9155
C 0.1481 -1.5415 0.3829
H 0.3820 -6.5840 4.1629
H 2.0509 3.7254 -1.6921
O 0.3390 -2.0405 -0.7137
O -0.1886 4.6467 -3.3544
H 1.9015 -7.2948 3.5496
C 0.1703 2.1248 -0.0430
H 0.0105 4.1575 -0.6949
C 0.7756 -4.3872 2.7424
O 1.3922 -5.5766 2.6526
H 1.2220 -3.9535 0.6674
C 1.2411 3.1338 -2.1208
C 0.0476 3.1676 -1.1534
C 1.3970 -6.3775 3.8321
C 0.8476 3.6869 -3.4899
H -1.4490 -0.3673 -1.7804
C -0.0465 0.7099 -0.5647
N 0.2240 -4.0240 3.8860
H -2.0825 1.4936 -3.0534
N -1.2899 1.6119 -2.4364
C -1.3439 0.6316 -1.3620
H 0.7669 0.4120 -1.2267
N -0.0675 -0.2149 0.5542
H 0.5085 2.8769 -4.1422
H -0.8475 -2.5617 4.8580
H 1.9336 -5.8772 4.6353

COc1cc(C(=O)O[Si](C)(C)CNO)cc([C@](F)(Cl)CN)c1, C13H20ClFN2O4Si

Vibrational wavenumbers, cm⁻¹: 15, 19, 28, 43, 64, 67, 91, 102, 105, 126, 135, 139, 151, 153, 160, 171, 187, 195, 206, 223, 232, 262, 276, 279, 281, 286, 317, 328, 342, 355, 394, 410, 455, 472, 500, 529, 533, 592, 606, 622, 644, 682, 699, 702, 722, 744, 753, 777, 790, 797, 827, 850, 857, 873, 895, 902, 904, 907, 924, 964, 986, 1010, 1041, 1043, 1070, 1100, 1132, 1147, 1161, 1183, 1202, 1222, 1232, 1238, 1280, 1289, 1292, 1298, 1299, 1349, 1381, 1390, 1402, 1405, 1436, 1457, 1458, 1465, 1467, 1471, 1476, 1492, 1498, 1507, 1518, 1523, 1646, 1655, 1675, 1735, 2983, 3027, 3033, 3036, 3039, 3055, 3098, 3114, 3114, 3117, 3120, 3145, 3165, 3222, 3223, 3233, 3500, 3511, 3597, 3753
Zero-point energy: 864 kJ/mol
Entropy at 298.15 K (vibrations below 60 cm^-1 counted as 60): 710.8 J/(mol K)
Rotational constants (GHz): 0.295, 0.139, 0.106

42
COc1cc(C(=O)O[Si](C)(C)CNO)cc([C@](F)(Cl)CN)c1 C13H20ClFN2O4Si
H -3.4434 0.7179 -1.2747
H -1.6428 3.0246 5.1390
H 0.5692 -1.6503 -3.6869
H -1.7904 1.1106 2.1088
C 3.4751 1.1022 1.0429
O -3.3842 1.0617 -2.1738
O -0.1830 2.4296 3.8975
C 4.0550 -0.2982 1.2521
H 5.9786 0.2022 1.6563
H -2.8621 -3.6939 -2.2278
H 0.5218 -3.0488 -2.6130
Si -1.5011 -1.6648 -2.3512
C -0.0798 -2.4214 -3.2710
H 3.8096 -0.5702 2.2803
H -2.0387 -3.4064 -0.6937
Cl 3.8177 1.6531 -0.6269
H -3.4696 -2.4568 -1.1197
C 1.9966 1.1580 1.3190
H 2.2091 2.2893 3.1362
H -2.1330 2.9646 3.4309
H 5.7208 -0.1908 0.0985
F 4.1396 1.9607 1.8801
C -0.7297 1.1398 1.9174
C -2.4932 -0.6136 -3.5453
H 3.5207 -0.9832 0.5954
H -4.2787 0.3350 -3.7109
H -2.7879 -1.2914 -4.3556
C -1.2355 -0.1674 -0.1138
N 5.4766 -0.4323 1.0498
H -1.9571 1.4566 4.3628
H -1.8739 0.1744 -3.9914
C -1.5639 2.4633 4.2148
H -0.4349 -3.0426 -4.0942
C 0.1654 1.7804 2.7610
C 1.5333 1.7844 2.4629
O -2.4213 -0.2109 0.1419
O -0.6965 -0.7157 -1.1975
H 1.4513 0.0364 -0.4453
N -3.7303 -0.0824 -2.9688
C -2.5691 -2.9220 -1.5140
C -0.2456 0.5069 0.7681
C 1.1053 0.5113 0.4598

COc1cc(C(=O)c2ccncc2Br)[nH]c1COc1nnn[nH]1, C13H11BrN6O3

Vibrational wavenumbers, cm⁻¹: 23, 36, 40, 42, 64, 79, 94, 102, 127, 133, 144, 164, 181, 223, 236, 257, 284, 293, 329, 339, 361, 383, 397, 429, 471, 529, 532, 562, 595, 616, 635, 670, 697, 708, 711, 718, 732, 748, 754, 779, 809, 826, 852, 910, 940, 953, 994, 998, 1008, 1034, 1044, 1049, 1076, 1079, 1105, 1135, 1150, 1186, 1188, 1211, 1223, 1245, 1264, 1274, 1292, 1297, 1314, 1370, 1393, 1410, 1427, 1463, 1474, 1481, 1492, 1499, 1503, 1516, 1520, 1551, 1578, 1620, 1625, 1646, 1712, 3026, 3085, 3095, 3163, 3172, 3183, 3194, 3204, 3274, 3541, 3675
Zero-point energy: 643 kJ/mol
Entropy at 298.15 K (vibrations below 60 cm^-1 counted as 60): 621.2 J/(mol K)
Rotational constants (GHz): 0.279, 0.213, 0.152

34
COc1cc(C(=O)c2ccncc2Br)[nH]c1COc1nnn[nH]1 C13H11BrN6O3
N -2.2529 -1.2391 0.0511
O -1.6019 -1.4650 -2.2269
H -0.2419 0.1585 5.4804
C 0.6043 -1.0046 -1.2738
C -0.3212 -2.0276 -1.7942
H -2.9598 1.5974 2.7484
C -0.4190 0.5421 4.4847
C 2.2537 0.5255 -0.9932
H 3.4595 -0.4354 -4.5859
N 0.4885 -0.4514 -0.0350
C -1.9345 1.3431 2.9800
H -4.0567 -0.3577 -2.3618
H 4.1066 -0.2672 -2.9367
O 2.1011 -0.7524 -3.1335
C -2.4146 -1.1261 -1.2476
N -1.6850 0.8553 4.1919
H 1.6413 0.4220 3.8717
C 1.7046 -0.4099 -1.8861
H 3.1039 1.1697 -1.1262
H 0.0862 -2.4653 -2.6984
C 0.6312 0.6858 3.5914
N -3.6136 -0.5814 -1.4891
C -0.9393 1.5264 2.0217
H 3.0747 1.0108 -3.6239
H -0.5365 -2.8025 -1.0606
C 0.3752 1.1805 2.3143
C 1.5197 1.3129 1.3438
N -4.2210 -0.3487 -0.3020
C 1.4558 0.4893 0.1471
C 3.2549 -0.0646 -3.5877
Br -1.4166 2.3147 0.3725
H -0.2970 -0.6462 0.5722
N -3.4030 -0.7423 0.6019
O 2.4531 2.0536 1.5897

COc1cc(C(C)(C)C)ncc1[C@H](C)[C@H]1CCCCN1, C17H28N2O

Vibrational wavenumbers, cm⁻¹: 21, 34, 36, 53, 91, 108, 131, 152, 166, 172, 200, 222, 226, 243, 254, 269, 272, 286, 305, 322, 329, 348, 357, 365, 388, 427, 445, 462, 480, 491, 517, 528, 559, 561, 594, 711, 716, 778, 788, 789, 828, 836, 860, 866, 876, 930, 940, 943, 950, 955, 957, 959, 965, 1016, 1050, 1053, 1053, 1074, 1080, 1083, 1118, 1130, 1146, 1165, 1175, 1181, 1184, 1213, 1227, 1237, 1246, 1252, 1270, 1276, 1295, 1301, 1305, 1317, 1333, 1344, 1362, 1370, 1375, 1388, 1392, 1392, 1397, 1408, 1417, 1422, 1430, 1478, 1482, 1484, 1487, 1496, 1496, 1497, 1499, 1505, 1507, 1508, 1510, 1511, 1512, 1516, 1525, 1536, 1608, 1640, 2925, 2944, 3018, 3025, 3025, 3027, 3027, 3029, 3031, 3037, 3045, 3075, 3080, 3088, 3092, 3098, 3099, 3100, 3102, 3107, 3119, 3132, 3132, 3134, 3154, 3158, 3244, 3520
Zero-point energy: 1130 kJ/mol
Entropy at 298.15 K (vibrations below 60 cm^-1 counted as 60): 610.3 J/(mol K)
Rotational constants (GHz): 0.648, 0.174, 0.168

48
COc1cc(C(C)(C)C)ncc1[C@H](C)[C@H]1CCCCN1 C17H28N2O
C -0.1477 3.8864 2.4609
C 2.2319 -2.7171 -3.5487
H 3.1760 -0.8591 -4.0919
C 0.6838 -1.5045 -1.9790
C -1.0644 1.3431 -0.6771
H -1.1905 1.7523 -1.6735
H 0.0989 -2.9894 -3.4322
C 0.8199 -2.1770 -3.3409
H 3.2427 -1.7294 -1.1785
C -0.7901 -0.0136 -0.5517
H 1.5713 0.0625 -1.0295
C 3.0511 -0.9799 -1.9640
H 0.8387 -2.2701 -1.2022
C -1.1858 2.7820 2.6779
H -1.1139 2.9657 4.8159
H -0.2639 4.3250 1.4724
H -0.6157 0.0682 2.8385
N 1.6942 -0.4533 -1.8914
H -0.8620 -0.2152 -2.6336
H -3.3520 2.6184 2.7400
C -0.6223 -0.4792 0.7588
C -0.9938 2.1826 4.0673
H 3.7482 -0.1560 -1.8127
H -2.7826 -1.4624 -1.5991
C -0.7072 -0.8858 -1.7828
C -0.7417 0.4086 1.8248
H 0.8646 3.4882 2.5449
H -1.6520 -2.6857 -1.0184
H 0.6782 -1.7785 2.7231
C -1.8201 -1.9362 -1.7899
H -0.2721 4.6672 3.2126
O -0.3416 -1.7965 0.9141
H -1.8812 -2.4381 -2.7537
C -2.5907 3.3839 2.5829
H 0.0036 1.7576 4.1900
H 2.4082 -3.5324 -2.8402
C -0.1617 -2.2750 2.2358
H -1.0644 -2.1346 2.8316
H 2.3304 -3.1401 -4.5494
C -1.0301 1.7497 1.5695
N -1.1885 2.2130 0.3269
H 0.5903 -1.4351 -4.1113
H 4.2797 -2.0377 -3.3797
C 3.2708 -1.6263 -3.3208
H -2.7462 3.8278 1.6022
H -2.7171 4.1541 3.3452
H -1.7318 1.4071 4.2777
H 0.0489 -3.3347 2.1396

COc1cc(C(C)(C)C)ncc1[C@H](C)[C@@H]1CCCCN1, C17H28N2O

Vibrational wavenumbers, cm⁻¹: 26, 34, 42, 55, 91, 111, 128, 149, 164, 179, 219, 219, 226, 234, 250, 266, 269, 286, 303, 316, 328, 348, 353, 366, 383, 424, 452, 461, 480, 487, 511, 522, 559, 564, 602, 710, 718, 782, 784, 791, 819, 836, 862, 866, 885, 920, 938, 948, 949, 952, 954, 957, 964, 999, 1038, 1050, 1052, 1071, 1079, 1084, 1096, 1132, 1141, 1155, 1165, 1181, 1194, 1214, 1231, 1237, 1246, 1250, 1261, 1276, 1293, 1296, 1310, 1330, 1333, 1348, 1358, 1370, 1377, 1387, 1392, 1393, 1394, 1397, 1402, 1420, 1429, 1474, 1482, 1484, 1487, 1489, 1496, 1497, 1498, 1500, 1504, 1505, 1507, 1512, 1515, 1517, 1526, 1536, 1609, 1641, 2993, 3000, 3014, 3017, 3024, 3025, 3026, 3027, 3031, 3041, 3042, 3070, 3074, 3078, 3084, 3098, 3098, 3100, 3102, 3107, 3117, 3130, 3135, 3137, 3147, 3159, 3244, 3468
Zero-point energy: 1129 kJ/mol
Entropy at 298.15 K (vibrations below 60 cm^-1 counted as 60): 610.7 J/(mol K)
Rotational constants (GHz): 0.675, 0.169, 0.167

48
COc1cc(C(C)(C)C)ncc1[C@H](C)[C@@H]1CCCCN1 C17H28N2O
C -0.2673 -0.2243 0.9184
C -1.5234 -0.5913 -1.1093
H -3.5028 -1.7212 -2.7694
H -2.5175 -4.3126 -0.2568
C 4.0536 2.7338 1.2421
H -0.3429 -4.3792 -1.5497
C -0.9657 0.2847 -0.1833
C -0.1908 -1.6086 0.9938
O -1.0447 1.6341 -0.2881
C -2.9903 -3.8372 -1.1136
H 0.8015 2.5145 1.0703
H -3.4017 -4.6096 -1.7651
C -1.7511 2.1619 -1.3977
H -1.9690 -1.7292 -3.6574
H -1.6949 3.2405 -1.2984
H 2.5581 1.4292 3.1120
H -3.0470 -3.1200 -3.7360
C 1.3510 1.6719 1.4999
H 2.7918 3.0063 -0.4724
H -2.7954 1.8472 -1.3842
C 3.0519 3.2141 2.2868
N 2.0714 2.1994 2.6624
C -0.8421 -3.8952 -2.3860
H -3.8135 -3.2182 -0.7538
H -0.3005 1.8932 3.6360
H 4.7216 3.5492 0.9577
H 0.9001 -0.0534 2.6460
H 0.3408 -2.0517 1.8293
H 4.0232 1.7768 -0.7008
C 2.2999 1.1253 0.4343
C 3.3185 2.1855 0.0246
C 0.3368 0.6335 2.0024
H 3.5616 3.5507 3.1898
H 1.7392 0.7855 -0.4378
C -2.6604 -2.3421 -3.0773
H 2.8177 0.2488 0.8419
C -0.7531 1.2902 2.8523
H 4.6742 1.9457 1.6796
H -0.1016 -3.3177 -2.9413
H -2.0613 -0.2172 -1.9635
H -1.3748 1.9353 2.2323
C -1.3802 -1.9670 -0.9217
N -0.7189 -2.4712 0.1227
H -1.2907 1.8571 -2.3384
H -1.2475 -4.6605 -3.0494
H 2.4988 4.0709 1.8916
C -1.9704 -2.9916 -1.8819
H -1.3923 0.5338 3.3067